Calculated conformers (isolated molecules, atoms numbered as in the SMILES, hydrogens last, ±0.4 kJ/mol):

NCCc1cccc(C(N)=O)c1

| conformer | shape | ΔE (kJ/mol) |
| --- | --- | --- |
| 1 | H13-N1-C2-C3 68°; N1-C2-C3-C4 -61°; C2-C3-C4-C5 -80°; C7-C8-C9-N10 163°; C8-C9-N10-H22 -19° | 0.0 |
| 2 | H13-N1-C2-C3 177°; N1-C2-C3-C4 63°; C2-C3-C4-C5 -99°; C7-C8-C9-N10 -21°; C8-C9-N10-H22 -172° | 0.3 |
| 3 | H13-N1-C2-C3 177°; N1-C2-C3-C4 63°; C2-C3-C4-C5 -99°; C7-C8-C9-N10 18°; C8-C9-N10-H22 172° | 0.8 |
| 4 | H13-N1-C2-C3 -57°; N1-C2-C3-C4 61°; C2-C3-C4-C5 76°; C7-C8-C9-N10 -19°; C8-C9-N10-H22 -21° | 2.0 |
| 5 | H13-N1-C2-C3 -63°; N1-C2-C3-C4 64°; C2-C3-C4-C5 78°; C7-C8-C9-N10 -20°; C8-C9-N10-H22 -22° | 2.6 |

CC(=O)C[C@H](C)OC(=O)CC1CC1

| conformer | shape | ΔE (kJ/mol) |
| --- | --- | --- |
| 1 | C1-C2-C4-C5 174°; C2-C4-C5-C6 -72°; C4-C5-O7-C8 -79°; C5-O7-C8-O9 2°; O7-C8-C10-C11 -162° | 0.0 |
| 2 | C1-C2-C4-C5 -163°; C2-C4-C5-C6 -175°; C4-C5-O7-C8 -151°; C5-O7-C8-O9 -7°; O7-C8-C10-C11 -71° | 0.1 |
| 3 | C1-C2-C4-C5 -178°; C2-C4-C5-C6 -73°; C4-C5-O7-C8 -78°; C5-O7-C8-O9 1°; O7-C8-C10-C11 174° | 0.4 |
| 4 | C1-C2-C4-C5 -164°; C2-C4-C5-C6 -174°; C4-C5-O7-C8 -154°; C5-O7-C8-O9 -4°; O7-C8-C10-C11 -173° | 0.8 |
| 5 | C1-C2-C4-C5 170°; C2-C4-C5-C6 -70°; C4-C5-O7-C8 -158°; C5-O7-C8-O9 1°; O7-C8-C10-C11 -171° | 2.4 |

C=CC[C@H](NC(C)C)C(=O)O

| conformer | shape | ΔE (kJ/mol) |
| --- | --- | --- |
| 1 | C1-C2-C3-C4 -109°; C2-C3-C4-N5 60°; C3-C4-N5-C6 88°; C4-N5-C6-C7 79°; C3-C4-C9-O10 -39°; hydrogen bond O11-H···N5 1.89 Å | 0.0 |
| 2 | C1-C2-C3-C4 -112°; C2-C3-C4-N5 57°; C3-C4-N5-C6 107°; C4-N5-C6-C7 175°; C3-C4-C9-O10 -48°; hydrogen bond O11-H···N5 1.85 Å | 2.1 |
| 3 | C1-C2-C3-C4 -116°; C2-C3-C4-N5 -69°; C3-C4-N5-C6 137°; C4-N5-C6-C7 68°; C3-C4-C9-O10 -70°; hydrogen bond O11-H···N5 1.90 Å | 6.4 |
| 4 | C1-C2-C3-C4 115°; C2-C3-C4-N5 61°; C3-C4-N5-C6 162°; C4-N5-C6-C7 159°; C3-C4-C9-O10 112° | 6.9 |
| 5 | C1-C2-C3-C4 13°; C2-C3-C4-N5 58°; C3-C4-N5-C6 95°; C4-N5-C6-C7 -160°; C3-C4-C9-O10 -42°; hydrogen bond O11-H···N5 1.89 Å | 8.7 |